Electron affinities of radicals (computed, isolated molecules, 298.15 K, from a machine-learned potential, ±0.6 kcal/mol):

radical: anion, electron affinity (kcal/mol)
- Cc1ccc(C[C](C(=O)O)C(C)(C)C)cc1: Cc1ccc(C[C-](C(=O)O)C(C)(C)C)cc1, 42.9
- Cc1ccc(CC(C([O])=O)C(C)(C)C)cc1: Cc1ccc(CC(C(=O)[O-])C(C)(C)C)cc1, 82.0
- CC(CCC[O])C(C)(C)C: CC(CCC[O-])C(C)(C)C, 44.5
- C=CC[C](c1ccccc1)S(C)=O: C=CC[C-](c1ccccc1)S(C)=O, 42.5
- [CH2]S(=O)C(CC=C)c1ccccc1: C=CCC(c1ccccc1)S([CH2-])=O, 42.9
- CP(C)C[N]C(=O)C(N)c1ccc(Cl)cc1: CP(C)C[N-]C(=O)C(N)c1ccc(Cl)cc1, 73.6
- CP(C)CNC(=O)[C](N)c1ccc(Cl)cc1: CP(C)CNC(=O)[C-](N)c1ccc(Cl)cc1, 41.6
- CP(C)CNC(=O)C([NH])c1ccc(Cl)cc1: CP(C)CNC(=O)C([NH-])c1ccc(Cl)cc1, 50.5
- [CH2]C(=O)NCC(N)CC(C)C: [CH2-]C(=O)NCC(N)CC(C)C, 38.3
- CC(=O)[N]CC(N)CC(C)C: CC(=O)[N-]CC(N)CC(C)C, 65.7
- CC(=O)NCC([NH])CC(C)C: CC(=O)NCC([NH-])CC(C)C, 36.9
- [NH]C1CCN(F)C1: [NH-]C1CCN(F)C1, 26.7
- O=C(O)[CH]NCO: O=C(O)[CH-]NCO, 38.5
- COc1ccc([CH]C(=O)OC(C)=O)cc1: COc1ccc([CH-]C(=O)OC(C)=O)cc1, 56.1
- [CH2]C(=O)OC(=O)Cc1ccc(OC)cc1: [CH2-]C(=O)OC(=O)Cc1ccc(OC)cc1, 59.2
- CC1=NC(C)=N[N]1: Cc1n[n-]c(C)n1, 69.1